Calculated enthalpies of isomers of C12H14N2O3 (isolated molecules, 298.15 K, ±0.7 kcal/mol)

isomer	enthalpy above the lowest of these (kcal/mol)
C=C[C@@H](NC(C)=O)OC(=O)Cc1ccncc1	10.4
C=C[C@@H](OC(=O)Cc1ccc(N)cc1)C(N)=O	0.0
C=C[C@@H](OC/C=C/c1ccc(N)cc1)[N+](=O)[O-]	102.1